Geometry, computed (isolated molecules, Å, at the energy minimum)

O=C(CC1CCC1)O[C@H]1CCCNC1, C11H19NO2:

Rotational constants (GHz): 1.053, 0.511, 0.429

33
O=C(CC1CCC1)O[C@H]1CCCNC1
C -1.16 2.68 -1.29
H -1.74 -3.39 -0.08
H 0.83 3.45 -2.11
C -1.10 -2.18 1.57
N -1.12 -1.46 -0.74
H 0.51 -3.57 1.22
H 0.90 -2.33 2.40
C 1.72 1.92 0.65
C -0.90 2.14 0.13
C 0.39 -2.51 1.46
O 2.58 0.17 -0.77
C 1.05 -1.70 0.35
H 2.65 2.43 0.42
C 0.55 2.66 0.00
H -1.50 2.52 0.95
C 0.37 2.64 -1.53
H 0.59 3.70 0.34
H -1.57 -2.83 2.31
H 0.71 -1.20 -1.71
H 0.68 1.69 -1.95
C -1.78 -2.33 0.22
H -1.61 -1.48 -1.63
H -1.22 -1.14 1.91
H -1.78 2.08 -1.95
H -0.92 1.05 0.14
H -2.83 -2.05 0.29
H -1.53 3.70 -1.27
H 0.38 -2.89 -1.27
C 1.86 0.51 0.14
H 2.08 -2.02 0.19
O 1.06 -0.33 0.81
C 0.27 -1.84 -0.95
H 1.58 1.90 1.73

COC1CCN(/C=C/[C@H]2CC[C@@H]3CCCC[C@H]3C2)CC1, C18H31NO:

Rotational constants (GHz): 0.966, 0.102, 0.097

51
COC1CCN(/C=C/[C@H]2CC[C@@H]3CCCC[C@H]3C2)CC1
H 2.97 -2.61 -6.50
O 2.02 -1.48 -5.05
H 1.20 -2.76 -6.37
C -0.02 0.40 1.15
C -2.56 1.61 4.52
H 1.81 -1.32 0.20
H 3.97 0.66 -3.46
H -4.16 -0.63 4.15
H -4.54 1.49 5.36
C -1.86 1.59 3.16
H 1.44 1.68 2.08
H 1.56 -2.38 -2.56
H 4.53 -1.74 -2.82
C 2.50 -1.99 -2.17
C -4.46 0.26 3.58
H -2.19 0.77 5.12
H -1.81 -0.59 0.47
C 3.02 0.29 -3.85
C 1.98 0.32 -2.74
H -2.29 2.52 5.06
H 2.79 -2.61 -1.31
H 4.04 -1.11 -5.13
H -4.11 1.09 1.63
C 0.36 1.65 1.95
C -0.34 1.69 3.31
H -1.90 -0.53 2.95
H -1.89 1.16 0.42
C -1.54 0.31 1.02
C -2.24 0.34 2.37
C 0.65 0.38 -0.19
C 3.23 -1.11 -4.39
C 2.12 -2.66 -5.80
C -4.07 1.50 4.38
H -4.02 -0.66 1.68
H 0.98 0.09 -3.15
C 1.57 -0.54 -0.52
H 0.32 -0.48 1.72
H 2.24 -3.55 -5.17
H 0.00 0.85 3.92
C -3.76 0.24 2.23
H 0.08 2.53 1.37
C 3.57 -2.05 -3.24
H 0.37 1.16 -0.88
H -2.20 2.46 2.59
H -5.54 0.21 3.46
H 2.70 0.95 -4.66
H -4.45 2.39 3.86
H 1.94 1.31 -2.30
H -0.08 2.60 3.85
N 2.33 -0.62 -1.69
H 3.69 -3.08 -3.59

COC1CCN(/C=C\[C@H]2CC[C@H]3CCCC[C@H]3C2)CC1, C18H31NO:

Rotational constants (GHz): 0.661, 0.156, 0.146

51
COC1CCN(/C=C\[C@H]2CC[C@H]3CCCC[C@H]3C2)CC1
C -1.34 -0.01 -3.01
H -1.39 -0.92 -3.61
H -1.51 2.52 -0.06
C -4.57 1.29 -0.04
H -5.51 1.71 0.30
H -3.43 2.20 1.53
H -4.78 0.29 -0.41
H -2.23 2.43 -2.33
C 2.43 -1.06 -0.58
C -0.30 -0.19 -1.90
H 0.37 0.86 -0.12
H 4.30 1.30 3.26
H -1.52 0.60 1.45
H -3.89 3.18 -0.80
H -1.43 -2.02 -1.38
H -2.37 -0.38 0.28
H -3.10 -0.44 -1.85
C -0.28 1.05 -0.98
C -1.65 1.52 -0.49
H 3.08 0.45 1.51
H 0.68 -0.24 -2.38
C -4.00 2.15 -1.17
H 5.92 0.65 3.55
H -4.70 2.19 -2.01
H 2.57 -3.23 0.99
H 4.30 -1.94 0.09
C 2.88 -1.54 2.33
C -0.53 -1.48 -1.15
H 2.14 -0.06 -0.91
H -3.97 0.57 1.91
C 4.90 0.39 3.29
C 3.80 -0.97 0.09
C -2.71 0.37 -2.47
H 2.27 -1.07 3.09
C -3.57 1.20 1.11
H 4.50 -0.27 4.06
H -3.41 0.50 -3.29
C -2.63 1.66 -1.66
C 3.65 -0.49 1.51
C 2.00 -2.39 1.42
C 0.22 -2.02 -0.16
H 1.18 -2.83 1.99
H -1.00 0.79 -3.68
N 1.42 -1.56 0.37
H 2.47 -1.70 -1.46
H 0.17 1.87 -1.55
H -0.17 -2.91 0.32
O 4.94 -0.23 2.03
C -2.23 0.65 0.63
H 3.61 -2.18 2.82
H 4.43 -0.28 -0.47

FC/N=C/C=C\[C@H]1CO1, C6H8FNO:

Rotational constants (GHz): 3.994, 0.627, 0.564

17
FC/N=C/C=C\[C@H]1CO1
C 1.38 2.85 -1.30
H 0.51 1.06 0.30
C -0.55 -1.33 1.21
H 0.76 3.58 -1.82
C 0.54 0.75 -0.74
H 0.17 -0.83 -2.16
F 1.31 3.13 0.06
H -0.67 -2.47 -0.62
H -0.17 -0.43 1.66
O -0.32 -2.51 1.99
C 0.10 -0.59 -1.10
H -2.05 -1.59 2.81
H -2.33 -2.62 1.32
C -0.38 -1.50 -0.24
H 2.42 2.96 -1.59
N 0.94 1.55 -1.66
C -1.65 -2.01 1.90

FC/N=C\C=C\[C@H]1CO1, C6H8FNO:

Rotational constants (GHz): 3.589, 0.771, 0.665

17
FC/N=C\C=C\[C@H]1CO1
C -0.30 -0.08 0.24
H 0.29 -3.03 -1.21
F 0.92 1.94 1.72
O 1.85 -1.65 -0.84
H -0.42 2.34 3.15
C -0.55 -1.12 -0.57
H 0.72 0.17 0.50
C -1.42 0.70 0.76
H 1.85 -2.07 -2.92
H -1.58 -1.38 -0.81
H -0.39 3.45 1.75
N -1.46 1.73 1.52
H 1.32 -0.37 -2.45
H -2.40 0.33 0.45
C 0.50 -1.96 -1.17
C -0.35 2.41 2.07
C 1.42 -1.42 -2.18